**Computed conformers (isolated molecules, atoms numbered as in the SMILES, hydrogens last, machine-learned potential, ±0.004 eV)**

COC(=O)[C@H]1C[C@H](CCO)CN(C[C@@H]2CCNC2)[C@@H]1O:

{"conformer": "1", "shape": "C1-O2-C3-O4 0°; O2-C3-C5-C6 -122°; C6-C7-C8-C9 -51°; C7-C8-C9-O10 -67°; C8-C9-O10-H32 46°; C3 on C5 equatorial; C8 on C7 axial; C13 on N12 equatorial; O20 on C19 equatorial; hydrogen bond O10-H···N12 1.89 Å", "energy_above_the_lowest_ev": 0.000}
{"conformer": "2", "shape": "C1-O2-C3-O4 2°; O2-C3-C5-C6 -68°; C6-C7-C8-C9 177°; C7-C8-C9-O10 -61°; C8-C9-O10-H32 69°; C3 on C5 equatorial; C8 on C7 axial; C13 on N12 equatorial; O20 on C19 equatorial", "energy_above_the_lowest_ev": 0.034}
{"conformer": "3", "shape": "C1-O2-C3-O4 0°; O2-C3-C5-C6 -125°; C6-C7-C8-C9 58°; C7-C8-C9-O10 176°; C8-C9-O10-H32 -58°; C3 on C5 equatorial; C8 on C7 axial; C13 on N12 equatorial; O20 on C19 equatorial", "energy_above_the_lowest_ev": 0.100}
{"conformer": "4", "shape": "C1-O2-C3-O4 -1°; O2-C3-C5-C6 33°; C6-C7-C8-C9 -179°; C7-C8-C9-O10 -56°; C8-C9-O10-H32 -64°; hydrogen bond O20-H···O4 2.26 Å", "energy_above_the_lowest_ev": 0.122}
{"conformer": "5", "shape": "C1-O2-C3-O4 0°; O2-C3-C5-C6 63°; C6-C7-C8-C9 63°; C7-C8-C9-O10 177°; C8-C9-O10-H32 63°; hydrogen bond O20-H···O4 2.13 Å", "energy_above_the_lowest_ev": 0.195}

COC(=O)[C@H]1C[C@@H](CCO)CN(C[C@H]2CCNC2)[C@H]1O:

{"conformer": "1", "shape": "C1-O2-C3-O4 2°; O2-C3-C5-C6 79°; C6-C7-C8-C9 -67°; C7-C8-C9-O10 72°; C8-C9-O10-H32 63°; C3 on C5 equatorial; C8 on C7 equatorial; C13 on N12 equatorial; O20 on C19 axial; hydrogen bond O20-H···O4 1.97 Å", "energy_above_the_lowest_ev": 0.000}
{"conformer": "2", "shape": "C1-O2-C3-O4 2°; O2-C3-C5-C6 -2°; C6-C7-C8-C9 -177°; C7-C8-C9-O10 62°; C8-C9-O10-H32 -58°; C3 on C5 equatorial; C8 on C7 equatorial; C13 on N12 equatorial; O20 on C19 axial; hydrogen bond O20-H···N17 1.83 Å", "energy_above_the_lowest_ev": 0.045}
{"conformer": "3", "shape": "C1-O2-C3-O4 -3°; O2-C3-C5-C6 171°; C6-C7-C8-C9 -174°; C7-C8-C9-O10 174°; C8-C9-O10-H32 178°; C3 on C5 equatorial; C8 on C7 equatorial; C13 on N12 equatorial; O20 on C19 axial", "energy_above_the_lowest_ev": 0.103}
{"conformer": "4", "shape": "C1-O2-C3-O4 0°; O2-C3-C5-C6 -110°; C6-C7-C8-C9 -68°; C7-C8-C9-O10 75°; C8-C9-O10-H32 179°; C3 on C5 equatorial; C8 on C7 equatorial; C13 on N12 equatorial; O20 on C19 axial", "energy_above_the_lowest_ev": 0.107}
{"conformer": "5", "shape": "C1-O2-C3-O4 -2°; O2-C3-C5-C6 -177°; C6-C7-C8-C9 -66°; C7-C8-C9-O10 -175°; C8-C9-O10-H32 -65°; C3 on C5 equatorial; C8 on C7 equatorial; C13 on N12 equatorial; O20 on C19 axial", "energy_above_the_lowest_ev": 0.162}

COC(=O)[C@H]1C[C@@H](CCO)CN(C[C@H]2CCNC2)[C@@H]1O:

{"conformer": "1", "shape": "C1-O2-C3-O4 2°; O2-C3-C5-C6 -68°; C6-C7-C8-C9 -175°; C7-C8-C9-O10 -80°; C8-C9-O10-H32 97°; C3 on C5 equatorial; C8 on C7 equatorial; C13 on N12 equatorial; O20 on C19 equatorial; hydrogen bond O10-H···N17 1.99 Å", "energy_above_the_lowest_ev": 0.000}
{"conformer": "2", "shape": "C1-O2-C3-O4 3°; O2-C3-C5-C6 -65°; C6-C7-C8-C9 61°; C7-C8-C9-O10 178°; C8-C9-O10-H32 179°; C3 on C5 equatorial; C8 on C7 equatorial; C13 on N12 axial; O20 on C19 equatorial; hydrogen bond O20-H···N17 1.82 Å", "energy_above_the_lowest_ev": 0.132}
{"conformer": "3", "shape": "C1-O2-C3-O4 2°; O2-C3-C5-C6 -71°; C6-C7-C8-C9 -179°; C7-C8-C9-O10 54°; C8-C9-O10-H32 64°; C3 on C5 equatorial; C8 on C7 equatorial; C13 on N12 equatorial; O20 on C19 equatorial", "energy_above_the_lowest_ev": 0.192}
{"conformer": "4", "shape": "C1-O2-C3-O4 2°; O2-C3-C5-C6 -64°; C6-C7-C8-C9 65°; C7-C8-C9-O10 -176°; C8-C9-O10-H32 -179°; C3 on C5 equatorial; C8 on C7 equatorial; C13 on N12 equatorial; O20 on C19 equatorial", "energy_above_the_lowest_ev": 0.225}
{"conformer": "5", "shape": "C1-O2-C3-O4 -1°; O2-C3-C5-C6 164°; C6-C7-C8-C9 -167°; C7-C8-C9-O10 -72°; C8-C9-O10-H32 -180°; C3 on C5 equatorial; C8 on C7 equatorial; C13 on N12 equatorial; O20 on C19 equatorial", "energy_above_the_lowest_ev": 0.237}

COC(=O)[C@H]1C[C@H](CN)[C@H]2CC[C@@H](Sc3ccccn3)[C@@]2(Br)C1:

{"conformer": "1", "shape": "C1-O2-C3-O4 -1°; O2-C3-C5-C6 154°; C6-C7-C8-N9 172°; C7-C8-N9-H33 166°; C12-C13-S14-C15 -84°; C3 on C5 equatorial; C8 on C7 axial; C11 on C10 axial; C13 on C21 equatorial; Br22 on C21 axial", "energy_above_the_lowest_ev": 0.000}
{"conformer": "2", "shape": "C1-O2-C3-O4 -1°; O2-C3-C5-C6 -69°; C6-C7-C8-N9 61°; C7-C8-N9-H33 68°; C12-C13-S14-C15 -158°", "energy_above_the_lowest_ev": 0.097}
{"conformer": "3", "shape": "C1-O2-C3-O4 -1°; O2-C3-C5-C6 164°; C6-C7-C8-N9 -178°; C7-C8-N9-H33 -48°; C12-C13-S14-C15 44°; C3 on C5 equatorial; C8 on C7 axial; C11 on C10 axial; C13 on C21 equatorial; Br22 on C21 axial", "energy_above_the_lowest_ev": 0.104}
{"conformer": "4", "shape": "C1-O2-C3-O4 -1°; O2-C3-C5-C6 166°; C6-C7-C8-N9 164°; C7-C8-N9-H33 -59°; C12-C13-S14-C15 -158°", "energy_above_the_lowest_ev": 0.107}
{"conformer": "5", "shape": "C1-O2-C3-O4 0°; O2-C3-C5-C6 -56°; C6-C7-C8-N9 -63°; C7-C8-N9-H33 -169°; C12-C13-S14-C15 -77°", "energy_above_the_lowest_ev": 0.150}